Conformers (computed, gas phase, atoms numbered as in the SMILES, hydrogens last, from a machine-learned potential, ±0.004 eV)

**CN(C(=O)Oc1cccc2cccnc12)c1c[nH]cn1**

{"conformer": "1", "shape": "C1-N2-C3-O4 -175°; N2-C3-O5-C6 -161°; C3-O5-C6-C7 -116°; C1-N2-C16-C17 176°", "relative_energy_ev": 0.000}
{"conformer": "2", "shape": "C1-N2-C3-O4 -2°; N2-C3-O5-C6 179°; C3-O5-C6-C7 38°; C1-N2-C16-C17 161°", "relative_energy_ev": 0.059}
{"conformer": "3", "shape": "C1-N2-C3-O4 -5°; N2-C3-O5-C6 163°; C3-O5-C6-C7 113°; C1-N2-C16-C17 157°", "relative_energy_ev": 0.077}
{"conformer": "4", "shape": "C1-N2-C3-O4 5°; N2-C3-O5-C6 -165°; C3-O5-C6-C7 -113°; C1-N2-C16-C17 -153°", "relative_energy_ev": 0.077}

**COC(=O)CN(C=O)COc1ccccc1**

{"conformer": "1", "shape": "C1-O2-C3-O4 0°; O2-C3-C5-N6 -175°; C3-C5-N6-C7 -105°; C5-N6-C7-O8 179°; C5-N6-C9-O10 57°", "relative_energy_ev": 0.000}
{"conformer": "2", "shape": "C1-O2-C3-O4 1°; O2-C3-C5-N6 176°; C3-C5-N6-C7 -89°; C5-N6-C7-O8 -5°; C5-N6-C9-O10 63°", "relative_energy_ev": 0.018}
{"conformer": "3", "shape": "C1-O2-C3-O4 0°; O2-C3-C5-N6 -179°; C3-C5-N6-C7 109°; C5-N6-C7-O8 -2°; C5-N6-C9-O10 -74°", "relative_energy_ev": 0.024}
{"conformer": "4", "shape": "C1-O2-C3-O4 -1°; O2-C3-C5-N6 -179°; C3-C5-N6-C7 107°; C5-N6-C7-O8 -1°; C5-N6-C9-O10 -75°", "relative_energy_ev": 0.024}

**CC(=O)Nc1cccc(OC(C)=O)c1O**

{"conformer": "1", "shape": "C1-C2-N4-C5 177°; C2-N4-C5-C6 1°; C8-C9-O10-C11 -132°; C9-O10-C11-C12 171°; C9-C14-O15-H26 -43°; hydrogen bond O15-H···O13 1.77 Å", "relative_energy_ev": 0.000}
{"conformer": "2", "shape": "C1-C2-N4-C5 -172°; C2-N4-C5-C6 141°; C8-C9-O10-C11 110°; C9-O10-C11-C12 171°; C9-C14-O15-H26 -148°; hydrogen bond O15-H···O3 1.67 Å", "relative_energy_ev": 0.035}
{"conformer": "3", "shape": "C1-C2-N4-C5 172°; C2-N4-C5-C6 -142°; C8-C9-O10-C11 114°; C9-O10-C11-C12 170°; C9-C14-O15-H26 147°; hydrogen bond O15-H···O3 1.66 Å", "relative_energy_ev": 0.037}
{"conformer": "4", "shape": "C1-C2-N4-C5 178°; C2-N4-C5-C6 3°; C8-C9-O10-C11 56°; C9-O10-C11-C12 -178°; C9-C14-O15-H26 -3°", "relative_energy_ev": 0.104}

**FC(F)(F)[C@@]1(/C=C/c2cccc3ccncc23)CCOC1**

{"conformer": "1", "shape": "F1-C2-C5-C6 -177°; C2-C5-C6-C7 -143°; C6-C7-C8-C9 36°", "relative_energy_ev": 0.000}
{"conformer": "2", "shape": "F1-C2-C5-C6 -60°; C2-C5-C6-C7 157°; C6-C7-C8-C9 40°", "relative_energy_ev": 0.001}
{"conformer": "3", "shape": "F1-C2-C5-C6 64°; C2-C5-C6-C7 -153°; C6-C7-C8-C9 37°", "relative_energy_ev": 0.013}
{"conformer": "4", "shape": "F1-C2-C5-C6 63°; C2-C5-C6-C7 -1°; C6-C7-C8-C9 38°", "relative_energy_ev": 0.019}
{"conformer": "5", "shape": "F1-C2-C5-C6 -64°; C2-C5-C6-C7 108°; C6-C7-C8-C9 -39°", "relative_energy_ev": 0.055}